# Computed tautomers (isolated molecules, 298.15 K, machine-learned potential, ±0.7 kcal/mol)

tautomer A: tautomer B, ΔH (A to B) (kcal/mol), ΔG (A to B) (kcal/mol), B at equilibrium (%)
- COc1ccc(COCNC(C)=O)cc1: COc1ccc(COCN=C(C)O)cc1, 13.0, 13.3, <1
- COc1ccc(COCNC(C)=O)cc1: C=C(O)NCOCc1ccc(OC)cc1, 25.6, 25.3, <1